# Interaction energies, computed (isolated molecules, molecules kept rigid in the shapes that they have in contact, zero with the same shapes far apart, ±0.1 kcal/mol)

## c1cnc[nH]1 and C1CCCC1, C···C

| distance (Å) | energy (kcal/mol) |
| --- | --- |
| 3.36 | -1.3 |
| 3.56 | -2.7 |
| 3.76 | -3.0 |
| 3.96 | -2.8 |
| 4.16 | -2.5 |
| 4.46 | -1.9 |
| 4.76 | -1.4 |
| 5.26 | -0.8 |
| 5.76 | -0.5 |
| 6.76 | -0.2 |
| 7.76 | -0.1 |
| 9.76 | 0.0 |

## CSC(=O)CN and CNC(C)=O, C···O

| distance (Å) | energy (kcal/mol) |
| --- | --- |
| 2.61 | -3.3 |
| 2.81 | -6.5 |
| 3.01 | -7.2 |
| 3.21 | -6.8 |
| 3.41 | -6.0 |
| 3.71 | -4.6 |
| 4.01 | -3.5 |
| 4.51 | -2.1 |
| 5.01 | -1.3 |
| 6.01 | -0.6 |
| 7.01 | -0.3 |
| 9.01 | -0.1 |

## CCC=C=O and O=c1cccc[nH]1, O···H

| distance (Å) | energy (kcal/mol) |
| --- | --- |
| 1.64 | -3.1 |
| 1.84 | -6.9 |
| 2.04 | -7.7 |
| 2.24 | -7.2 |
| 2.44 | -6.3 |
| 2.74 | -4.9 |
| 3.04 | -3.7 |
| 3.54 | -2.3 |
| 4.04 | -1.5 |
| 5.04 | -0.7 |
| 6.04 | -0.4 |
| 8.04 | -0.1 |

## C=C(C)C(C)=O and Clc1ccccc1, C···Cl

| distance (Å) | energy (kcal/mol) |
| --- | --- |
| 3.31 | -2.6 |
| 3.51 | -4.5 |
| 3.71 | -5.0 |
| 3.91 | -4.7 |
| 4.11 | -4.2 |
| 4.41 | -3.3 |
| 4.71 | -2.5 |
| 5.21 | -1.5 |
| 5.71 | -1.0 |
| 6.71 | -0.4 |
| 7.71 | -0.2 |
| 9.71 | -0.1 |

## OC=O and CC(=O)O, H···O

| distance (Å) | energy (kcal/mol) |
| --- | --- |
| 1.26 | -2.4 |
| 1.46 | -16.2 |
| 1.66 | -19.0 |
| 1.86 | -17.7 |
| 2.06 | -15.0 |
| 2.36 | -11.0 |
| 2.66 | -7.8 |
| 3.16 | -4.5 |
| 3.66 | -2.7 |
| 4.66 | -1.1 |
| 5.66 | -0.5 |
| 7.66 | -0.2 |

## O=C/C=C/S and c1ccsc1, S···S

| distance (Å) | energy (kcal/mol) |
| --- | --- |
| 3.63 | -2.6 |
| 3.83 | -4.9 |
| 4.03 | -5.4 |
| 4.23 | -5.1 |
| 4.43 | -4.5 |
| 4.73 | -3.4 |
| 5.03 | -2.6 |
| 5.53 | -1.5 |
| 6.03 | -0.9 |
| 7.03 | -0.4 |
| 8.03 | -0.2 |
| 10.03 | -0.1 |